# Conformers (calculated, gas phase, atoms numbered as in the SMILES, hydrogens last, machine-learned potential, ±0.1 kcal/mol)

## CN[C@]1(C(=O)OC)CCCC[C@H]1O[C@H](c1cccnc1)C(F)(F)F

conformer: shape | relative energy (kcal/mol)
1: C1-N2-C3-C4 62°; N2-C3-C4-O5 -123°; C3-C4-O6-C7 -175°; C11-C12-O13-C14 -81°; C12-O13-C14-C15 -93°; N2 on C3 axial; C4 on C3 equatorial; O13 on C12 axial | 0.00
2: C1-N2-C3-C4 69°; N2-C3-C4-O5 -159°; C3-C4-O6-C7 175°; C11-C12-O13-C14 -141°; C12-O13-C14-C15 -129°; N2 on C3 equatorial; C4 on C3 axial; O13 on C12 equatorial | 1.63
3: C1-N2-C3-C4 66°; N2-C3-C4-O5 -162°; C3-C4-O6-C7 176°; C11-C12-O13-C14 -88°; C12-O13-C14-C15 -108°; N2 on C3 equatorial; C4 on C3 axial; O13 on C12 equatorial | 2.88
4: C1-N2-C3-C4 -162°; N2-C3-C4-O5 15°; C3-C4-O6-C7 -176°; C11-C12-O13-C14 -101°; C12-O13-C14-C15 -104°; N2 on C3 equatorial; C4 on C3 axial; O13 on C12 equatorial | 4.26

## CN[C@]1(C(=O)OC)CCCC[C@H]1O[C@@H](c1cccnc1)C(F)(F)F

1: C1-N2-C3-C4 65°; N2-C3-C4-O5 63°; C3-C4-O6-C7 179°; C11-C12-O13-C14 -118°; C12-O13-C14-C15 77°; N2 on C3 axial; C4 on C3 equatorial; O13 on C12 axial | 0.00
2: C1-N2-C3-C4 64°; N2-C3-C4-O5 -108°; C3-C4-O6-C7 -177°; C11-C12-O13-C14 -100°; C12-O13-C14-C15 82°; N2 on C3 axial; C4 on C3 equatorial; O13 on C12 axial | 1.68
3: C1-N2-C3-C4 -75°; N2-C3-C4-O5 82°; C3-C4-O6-C7 178°; C11-C12-O13-C14 -118°; C12-O13-C14-C15 76°; N2 on C3 axial; C4 on C3 equatorial; O13 on C12 axial | 2.67
4: C1-N2-C3-C4 69°; N2-C3-C4-O5 -165°; C3-C4-O6-C7 175°; C11-C12-O13-C14 -107°; C12-O13-C14-C15 84°; N2 on C3 equatorial; C4 on C3 axial; O13 on C12 equatorial | 3.13
5: C1-N2-C3-C4 69°; N2-C3-C4-O5 9°; C3-C4-O6-C7 -178°; C11-C12-O13-C14 -85°; C12-O13-C14-C15 91°; N2 on C3 equatorial; C4 on C3 axial; O13 on C12 equatorial | 3.65

## O=C(O)c1nc(Cc2ccccc2)cs1

1: O1-C2-O3-H16 180°; O1-C2-C4-N5 180°; N5-C6-C7-C8 -82°; C6-C7-C8-C9 -111°; hydrogen bond O3-H···N5 2.11 Å | 0.00
2: O1-C2-O3-H16 0°; O1-C2-C4-N5 180°; N5-C6-C7-C8 77°; C6-C7-C8-C9 113° | 1.73
3: O1-C2-O3-H16 0°; O1-C2-C4-N5 180°; N5-C6-C7-C8 72°; C6-C7-C8-C9 107° | 1.74
4: O1-C2-O3-H16 0°; O1-C2-C4-N5 -1°; N5-C6-C7-C8 179°; C6-C7-C8-C9 -91° | 1.96

## N#CC[C@H]1C[C@@H]1/C=C\OC(F)(F)F

1: C2-C3-C4-C5 -35°; C5-C6-C7-C8 -118°; C7-C8-O9-C10 -179°; C8-O9-C10-F11 61° | 0.00
2: C2-C3-C4-C5 -37°; C5-C6-C7-C8 -36°; C7-C8-O9-C10 169°; C8-O9-C10-F11 -60° | 0.32
3: C2-C3-C4-C5 82°; C5-C6-C7-C8 -121°; C7-C8-O9-C10 180°; C8-O9-C10-F11 -180° | 0.64
4: C2-C3-C4-C5 -151°; C5-C6-C7-C8 44°; C7-C8-O9-C10 -176°; C8-O9-C10-F11 180° | 0.77
5: C2-C3-C4-C5 -35°; C5-C6-C7-C8 43°; C7-C8-O9-C10 -176°; C8-O9-C10-F11 -180° | 0.85

## NCC(=O)[C@H](O)[SiH3]

1: H8-N1-C2-C3 54°; N1-C2-C3-O4 -9°; C2-C3-C5-O6 -176°; C3-C5-O6-H13 -1°; hydrogen bond O6-H···O4 1.99 Å | 0.00
2: H8-N1-C2-C3 67°; N1-C2-C3-O4 10°; C2-C3-C5-O6 -168°; C3-C5-O6-H13 -7°; hydrogen bond O6-H···O4 2.01 Å | 0.03
3: H8-N1-C2-C3 -161°; N1-C2-C3-O4 -153°; C2-C3-C5-O6 -175°; C3-C5-O6-H13 -7°; hydrogen bond O6-H···O4 2.00 Å | 0.60
4: H8-N1-C2-C3 -159°; N1-C2-C3-O4 27°; C2-C3-C5-O6 -166°; C3-C5-O6-H13 -9°; hydrogen bond O6-H···O4 2.01 Å | 0.63
5: H8-N1-C2-C3 151°; N1-C2-C3-O4 -175°; C2-C3-C5-O6 -169°; C3-C5-O6-H13 -9°; hydrogen bond O6-H···O4 2.00 Å | 1.05

## C#C[C@H]([C@H](CO)[P@](Oc1nnno1)[C@H](NC(C)=O)C(C)=O)[N+](=O)[O-]

1: C2-C3-C4-C5 62°; C3-C4-C5-O6 48°; C4-C5-O6-H30 170°; C3-C4-P7-O8 -85°; C4-P7-O8-C9 168°; hydrogen bond N15-H···N10 2.16 Å | 0.00
2: C2-C3-C4-C5 -174°; C3-C4-C5-O6 -59°; C4-C5-O6-H30 -178°; C3-C4-P7-O8 -3°; C4-P7-O8-C9 -177°; hydrogen bond N15-H···N10 2.11 Å | 3.11
3: C2-C3-C4-C5 111°; C3-C4-C5-O6 -49°; C4-C5-O6-H30 -71°; C3-C4-P7-O8 28°; C4-P7-O8-C9 80°; hydrogen bond O6-H···N10 1.97 Å | 3.90
4: C2-C3-C4-C5 -81°; C3-C4-C5-O6 -70°; C4-C5-O6-H30 105°; C3-C4-P7-O8 165°; C4-P7-O8-C9 171°; hydrogen bond N15-H···O6 1.95 Å | 4.30
5: C2-C3-C4-C5 -179°; C3-C4-C5-O6 -46°; C4-C5-O6-H30 81°; C3-C4-P7-O8 171°; C4-P7-O8-C9 179°; hydrogen bond O6-H···O23 2.16 Å; hydrogen bond N15-H···O6 1.90 Å | 4.80